**Enthalpies of homolysis, computed (gas phase, 298.15 K, machine-learned potential, ±3 kJ/mol)**

C=CCCC(C=C)c1ccc(F)cc1

bond	radicals formed	enthalpy of homolysis (kJ/mol)
C-F	C=CCCC(C=C)c1cc[c]cc1 + fluorine atom ([F])	530
C-H	C=CCCC(C=C)c1c[c]c(F)cc1 + hydrogen atom ([H])	481
C-H	C=CCCC(C=C)c1[c]cc(F)cc1 + hydrogen atom ([H])	470
C-H	[CH]=CC(CCC=C)c1ccc(F)cc1 + hydrogen atom ([H])	465
C-H	[CH]=CCCC(C=C)c1ccc(F)cc1 + hydrogen atom ([H])	465
C-H	C=[C]C(CCC=C)c1ccc(F)cc1 + hydrogen atom ([H])	452
C-H	C=[C]CCC(C=C)c1ccc(F)cc1 + hydrogen atom ([H])	450
C-C	vinyl radical ([CH]=C) + [CH2]CC(C=C)c1ccc(F)cc1	423
C-H	C=CC[CH]C(C=C)c1ccc(F)cc1 + hydrogen atom ([H])	417
C-C	C=C[CH]CCC=C + Fc1cc[c]cc1	373
C-C	C=CCC[CH]c1ccc(F)cc1 + vinyl radical ([CH]=C)	370
C-H	C=C[CH]CC(C=C)c1ccc(F)cc1 + hydrogen atom ([H])	361
C-H	C=CCC[C](C=C)c1ccc(F)cc1 + hydrogen atom ([H])	332
C-C	allyl radical ([CH2]C=C) + [CH2]C(C=C)c1ccc(F)cc1	319
C-C	[CH2]CC=C + C=C[CH]c1ccc(F)cc1	284

C=CCCC(C=C)c1ccc([N+](=O)[O-])cc1

bond	radicals formed	enthalpy of homolysis (kJ/mol)
C-H	C=CCCC(C=C)c1c[c]c([N+](=O)[O-])cc1 + hydrogen atom ([H])	482
C-H	C=CCCC(C=C)c1[c]cc([N+](=O)[O-])cc1 + hydrogen atom ([H])	471
C-H	[CH]=CC(CCC=C)c1ccc([N+](=O)[O-])cc1 + hydrogen atom ([H])	466
C-H	[CH]=CCCC(C=C)c1ccc([N+](=O)[O-])cc1 + hydrogen atom ([H])	466
C-H	C=[C]CCC(C=C)c1ccc([N+](=O)[O-])cc1 + hydrogen atom ([H])	451
C-H	C=[C]C(CCC=C)c1ccc([N+](=O)[O-])cc1 + hydrogen atom ([H])	451
C-C	vinyl radical ([CH]=C) + [CH2]CC(C=C)c1ccc([N+](=O)[O-])cc1	424
C-H	C=CC[CH]C(C=C)c1ccc([N+](=O)[O-])cc1 + hydrogen atom ([H])	417
C-C	C=C[CH]CCC=C + O=[N+]([O-])c1cc[c]cc1	375
C-C	C=CCC[CH]c1ccc([N+](=O)[O-])cc1 + vinyl radical ([CH]=C)	366
C-H	C=C[CH]CC(C=C)c1ccc([N+](=O)[O-])cc1 + hydrogen atom ([H])	361
C-H	C=CCC[C](C=C)c1ccc([N+](=O)[O-])cc1 + hydrogen atom ([H])	339
C-C	allyl radical ([CH2]C=C) + [CH2]C(C=C)c1ccc([N+](=O)[O-])cc1	319
C-N	C=CCCC(C=C)c1cc[c]cc1 + O=[N+][O-]	311
C-C	[CH2]CC=C + C=C[CH]c1ccc([N+](=O)[O-])cc1	283